Computed electron affinities of radicals (gas phase, 298.15 K, machine-learned potential, ±0.6 kcal/mol)

radical: anion; electron affinity (kcal/mol)
- [CH2]C(=O)Nc1c[nH]c2cc(C3CC3)ccc12: [CH2-]C(=O)Nc1c[nH]c2cc(C3CC3)ccc12; 39.5
- CC(=O)[N]c1c[nH]c2cc(C3CC3)ccc12: CC(=O)[N-]c1c[nH]c2cc(C3CC3)ccc12; 52.3
- CC(=O)NC1=C[N]c2cc(C3CC3)ccc21: CC(=O)Nc1c[n-]c2cc(C3CC3)ccc12; 57.5
- [CH2]C(=O)Nc1c[nH]c2cc(CO)ccc12: [CH2-]C(=O)Nc1c[nH]c2cc(CO)ccc12; 42.1
- CC(=O)[N]c1c[nH]c2cc(CO)ccc12: CC(=O)[N-]c1c[nH]c2cc(CO)ccc12; 56.0
- CC(=O)NC1=C[N]c2cc(CO)ccc21: CC(=O)Nc1c[n-]c2cc(CO)ccc12; 62.8
- CC(=O)Nc1c[nH]c2cc(C[O])ccc12: CC(=O)Nc1c[nH]c2cc(C[O-])ccc12; 51.6
- [CH2]C(=O)Nc1c[nH]c2cc(Cl)ccc12: [CH2-]C(=O)Nc1c[nH]c2cc(Cl)ccc12; 43.3
- CC(=O)[N]c1c[nH]c2cc(Cl)ccc12: CC(=O)[N-]c1c[nH]c2cc(Cl)ccc12; 57.6
- CC(=O)NC1=C[N]c2cc(Cl)ccc21: CC(=O)Nc1c[n-]c2cc(Cl)ccc12; 64.2
- [CH2]C(=O)Nc1c[nH]c2cc(N(C)C)ccc12: [CH2-]C(=O)Nc1c[nH]c2cc(N(C)C)ccc12; 38.5
- CC(=O)[N]c1c[nH]c2cc(N(C)C)ccc12: CC(=O)[N-]c1c[nH]c2cc(N(C)C)ccc12; 50.8
- CC(=O)NC1=C[N]c2cc(N(C)C)ccc21: CC(=O)Nc1c[n-]c2cc(N(C)C)ccc12; 55.2